# Calculated conformers (gas phase, atoms numbered as in the SMILES, hydrogens last, machine-learned potential, ±0.1 kcal/mol)

## CC(C)[C@H]1CCC[C@@H]2NCOC[C@@]21NC(=O)c1ncsn1

conformer	shape	ΔE (kcal/mol)
1	C1-C2-C4-C5 -159°; C12-C13-N14-C15 61°; C13-N14-C15-O16 -2°; N14-C15-C17-N18 177°; C2 on C4 equatorial; N9 on C8 axial; C12 on C13 equatorial; N14 on C13 axial; C7 on C8 equatorial; N14 on C13 equatorial; C4 on C13 axial	0.00
2	C1-C2-C4-C5 64°; C12-C13-N14-C15 -55°; C13-N14-C15-O16 -11°; N14-C15-C17-N18 175°; C2 on C4 axial; N9 on C8 equatorial; C12 on C13 axial; N14 on C13 equatorial; C7 on C8 axial; N14 on C13 axial; C4 on C13 equatorial	1.23
3	C1-C2-C4-C5 -61°; C12-C13-N14-C15 -30°; C13-N14-C15-O16 -2°; N14-C15-C17-N18 -178°; C2 on C4 equatorial; N9 on C8 axial; C12 on C13 equatorial; N14 on C13 axial; C7 on C8 equatorial; N14 on C13 equatorial; C4 on C13 axial; hydrogen bond N14-H···N21 2.17 Å	1.24
4	C1-C2-C4-C5 156°; C12-C13-N14-C15 -52°; C13-N14-C15-O16 -11°; N14-C15-C17-N18 -6°; C2 on C4 axial; N9 on C8 equatorial; C12 on C13 axial; N14 on C13 equatorial; C7 on C8 axial; N14 on C13 axial; C4 on C13 equatorial; hydrogen bond N14-H···N18 2.18 Å	2.25
5	C1-C2-C4-C5 -91°; C12-C13-N14-C15 120°; C13-N14-C15-O16 6°; N14-C15-C17-N18 176°; C2 on C4 axial; N9 on C8 equatorial; C12 on C13 axial; N14 on C13 equatorial; C7 on C8 axial; N14 on C13 axial; C4 on C13 equatorial; hydrogen bond N9-H···O16 2.10 Å; hydrogen bond N14-H···N21 2.16 Å	3.27

## COC(Cl)(CCc1ccccc1)OC

conformer	shape	ΔE (kcal/mol)
1	C1-O2-C3-Cl4 -61°; O2-C3-C5-C6 61°; C3-C5-C6-C7 -79°; C5-C6-C7-C8 -75°; O2-C3-O13-C14 48°	0.00
2	C1-O2-C3-Cl4 65°; O2-C3-C5-C6 -58°; C3-C5-C6-C7 178°; C5-C6-C7-C8 -95°; O2-C3-O13-C14 -48°	0.01
3	C1-O2-C3-Cl4 -72°; O2-C3-C5-C6 -73°; C3-C5-C6-C7 66°; C5-C6-C7-C8 -104°; O2-C3-O13-C14 -179°	1.43
4	C1-O2-C3-Cl4 -66°; O2-C3-C5-C6 176°; C3-C5-C6-C7 -75°; C5-C6-C7-C8 114°; O2-C3-O13-C14 48°	2.07
5	C1-O2-C3-Cl4 61°; O2-C3-C5-C6 176°; C3-C5-C6-C7 -175°; C5-C6-C7-C8 -83°; O2-C3-O13-C14 -61°	2.15